## Bond dissociation enthalpies (computed, isolated molecules, 298.15 K, machine-learned potential, ±0.02 eV)

### O=S(=O)(O)OCBr

bond: radicals formed; bond dissociation enthalpy (eV)
- O-S: O=[S](=O)OCBr + hydroxyl radical, [OH]; 3.936
- O-S: O=[S](=O)O + [O]CBr; 3.363
- C-O: [O]S(=O)(=O)O + [CH2]Br; 3.651
- C-Br: [CH2]OS(=O)(=O)O + bromine atom, [Br]; 2.900
- O-H: [O]S(=O)(=O)OCBr + hydrogen atom, [H]; 4.728
- C-H: O=S(=O)(O)O[CH]Br + hydrogen atom, [H]; 4.269

### O=S(=O)(O)OCC(F)(F)F

- O-S: O=[S](=O)OCC(F)(F)F + hydroxyl radical, [OH]; 4.029
- O-S: O=[S](=O)O + [O]CC(F)(F)F; 3.567
- C-O: [O]S(=O)(=O)O + [CH2]C(F)(F)F; 3.755
- C-C: [CH2]OS(=O)(=O)O + F[C](F)F; 4.184
- C-F: O=S(=O)(O)OC[C](F)F + fluorine atom, [F]; 5.466
- O-H: [O]S(=O)(=O)OCC(F)(F)F + hydrogen atom, [H]; 4.766
- C-H: O=S(=O)(O)O[CH]C(F)(F)F + hydrogen atom, [H]; 4.412

### O=S(=O)(O)OCC1CC1

- O-S: O=[S](=O)OCC1CC1 + hydroxyl radical, [OH]; 4.001
- O-S: O=[S](=O)O + [O]CC1CC1; 3.682
- C-O: [O]S(=O)(=O)O + [CH2]C1CC1; 3.840
- C-C: [CH2]OS(=O)(=O)O + [CH]1CC1; 4.411
- O-H: [O]S(=O)(=O)OCC1CC1 + hydrogen atom, [H]; 4.714
- C-H: O=S(=O)(O)O[CH]C1CC1 + hydrogen atom, [H]; 4.262
- C-H: O=S(=O)(O)OC[C]1CC1 + hydrogen atom, [H]; 4.685
- C-H: O=S(=O)(O)OCC1[CH]C1 + hydrogen atom, [H]; 4.737

### O=S(=O)(O)OCC1CCC1

- O-S: O=[S](=O)OCC1CCC1 + hydroxyl radical, [OH]; 4.043
- O-S: O=[S](=O)O + [O]CC1CCC1; 3.681
- C-O: [O]S(=O)(=O)O + [CH2]C1CCC1; 3.921
- C-C: [CH2]OS(=O)(=O)O + [CH]1CCC1; 4.057
- O-H: [O]S(=O)(=O)OCC1CCC1 + hydrogen atom, [H]; 4.714
- C-H: O=S(=O)(O)O[CH]C1CCC1 + hydrogen atom, [H]; 4.279
- C-H: O=S(=O)(O)OC[C]1CCC1 + hydrogen atom, [H]; 4.288
- C-H: O=S(=O)(O)OCC1[CH]CC1 + hydrogen atom, [H]; 4.360
- C-H: O=S(=O)(O)OCC1C[CH]C1 + hydrogen atom, [H]; 4.339

### O=S(=O)(O)OCC1CO1

- O-S: O=[S](=O)OCC1CO1 + hydroxyl radical, [OH]; 4.205
- O-S: O=[S](=O)O + [O]CC1CO1; 3.849
- C-O: [O]S(=O)(=O)O + [CH2]C1CO1; 3.942
- C-C: [CH2]OS(=O)(=O)O + [CH]1CO1; 4.383
- O-H: [O]S(=O)(=O)OCC1CO1 + hydrogen atom, [H]; 4.923
- C-H: O=S(=O)(O)O[CH]C1CO1 + hydrogen atom, [H]; 4.254
- C-H: O=S(=O)(O)OC[C]1CO1 + hydrogen atom, [H]; 4.529
- C-H: O=S(=O)(O)OCC1[CH]O1 + hydrogen atom, [H]; 4.621

### O=S(=O)(O)OCCCl

- O-S: O=[S](=O)OCCCl + hydroxyl radical, [OH]; 4.032
- O-S: O=[S](=O)O + [O]CCCl; 3.634
- C-O: [O]S(=O)(=O)O + [CH2]CCl; 3.845
- C-C: [CH2]OS(=O)(=O)O + [CH2]Cl; 3.879
- C-Cl: [CH2]COS(=O)(=O)O + chlorine atom, [Cl]; 3.644
- O-H: [O]S(=O)(=O)OCCCl + hydrogen atom, [H]; 4.759
- C-H: O=S(=O)(O)O[CH]CCl + hydrogen atom, [H]; 4.253
- C-H: O=S(=O)(O)OC[CH]Cl + hydrogen atom, [H]; 4.231